Reaction enthalpies from bond strengths (calculated, isolated molecules, 298.15 K, bond dissociation enthalpies in kcal/mol, ±0.5 kcal/mol)

CSC=CC(C)=O + chloromethane (CCl) → dimethyl sulfide (CSC) + CC(=O)C=CCl; broken S-C in CSC=CC(C)=O 86.3, C-Cl in chloromethane (CCl) 83.6; formed S-C in dimethyl sulfide (CSC) 72.8, C-Cl in CC(=O)C=CCl 94.0; ΔH 169.9 - 166.8 = 3.1 kcal/mol

CSCC(=O)C=CCC(C)=O + hydrogen sulfide (S) → CSCC(=O)S + C=CCC(C)=O; broken C-C in CSCC(=O)C=CCC(C)=O 97.8, S-H in hydrogen sulfide (S) 90.9; formed C-S in CSCC(=O)S 74.4, C-H in C=CCC(C)=O 110.9; ΔH 188.7 - 185.3 = 3.4 kcal/mol

CSCC(=O)C=CCCl + bromine (BrBr) → ClCC=CBr + CSCC(=O)Br; broken C-C in CSCC(=O)C=CCCl 97.3, Br-Br in bromine (BrBr) 46.0; formed C-Br in ClCC=CBr 80.4, C-Br in CSCC(=O)Br 68.6; ΔH 143.3 - 149.0 = -5.7 kcal/mol

Cc1ccc(C=CC(=O)CCC#N)cc1 + hydrogen peroxide (OO) → N#CCCC(=O)O + Cc1ccc(C=CO)cc1; broken C-C in Cc1ccc(C=CC(=O)CCC#N)cc1 99.1, O-O in hydrogen peroxide (OO) 50.1; formed C-O in N#CCCC(=O)O 110.1, C-O in Cc1ccc(C=CO)cc1 109.3; ΔH 149.2 - 219.4 = -70.2 kcal/mol

Cc1ccc(CC(=O)C=CC(C)(C)C)cc1 + hydrogen ([H][H]) → CC(C)(C)C=CC(=O)Cc1ccccc1 + methane (C); broken C-C in Cc1ccc(CC(=O)C=CC(C)(C)C)cc1 103.4, H-H in hydrogen ([H][H]) 104.1; formed C-H in CC(C)(C)C=CC(=O)Cc1ccccc1 112.9, C-H in methane (C) 104.7; ΔH 207.5 - 217.6 = -10.1 kcal/mol

N#CC=CC(=O)CC(F)F + ammonia (N) → NC(F)F + CC(=O)C=CC#N; broken C-C in N#CC=CC(=O)CC(F)F 88.5, N-H in ammonia (N) 107.2; formed C-N in NC(F)F 100.1, C-H in CC(=O)C=CC#N 97.3; ΔH 195.7 - 197.4 = -1.7 kcal/mol